## Deprotonation enthalpies of CN(CBr)C(=O)CS, calculated (gas phase, 298.15 K, ±0.5 kcal/mol)

ion formed	atom	deprotonation enthalpy (kcal/mol)
CN(CBr)C(=O)C[S-]	S	337.2